A molecule relaxed and distorted: computed positions (Å); atoms in the order of the SMILES, hydrogens last

C=C(CO/C=C/B(O)O)OC(C)=O:

6.29 eV higher:
atom x y z
C1 -1.00 -1.37 -1.60
C2 -0.82 -1.24 -0.37
C3 0.52 -1.38 0.44
O4 1.64 -1.52 -0.48
C5 2.16 -0.18 -0.88
C6 1.59 1.08 -0.49
B7 2.39 2.18 -1.16
O8 3.44 1.97 -1.67
O9 1.88 3.44 -0.81
O10 -1.74 -0.41 0.32
C11 -2.11 -1.08 1.59
C12 -3.47 -0.37 2.01
O13 -1.85 -2.24 1.84
H14 -0.06 -1.79 -2.14
H15 -1.76 -1.16 -2.10
H16 0.58 -0.65 1.27
H17 0.56 -2.37 0.83
H18 3.02 -0.42 -1.18
H19 0.77 1.08 -0.10
H20 3.86 2.94 -1.95
H21 1.01 3.60 -0.42
H22 -4.27 -0.01 1.38
H23 -3.04 0.62 2.21
H24 -3.71 -0.64 3.07

Relaxed:
atom x y z
C1 -0.89 -1.40 -1.62
C2 -0.75 -1.16 -0.33
C3 0.50 -1.44 0.47
O4 1.66 -1.44 -0.33
C5 2.15 -0.24 -0.72
C6 1.63 0.98 -0.51
B7 2.38 2.22 -1.04
O8 3.56 2.06 -1.70
O9 1.91 3.50 -0.89
O10 -1.77 -0.49 0.35
C11 -2.26 -1.09 1.46
C12 -3.34 -0.26 2.08
O13 -1.87 -2.16 1.86
H14 -0.08 -1.83 -2.18
H15 -1.81 -1.14 -2.13
H16 0.59 -0.70 1.27
H17 0.44 -2.42 0.92
H18 3.07 -0.37 -1.26
H19 0.68 1.08 0.01
H20 3.92 2.91 -1.97
H21 1.08 3.54 -0.42
H22 -4.17 -0.17 1.39
H23 -2.96 0.74 2.28
H24 -3.67 -0.73 3.00